## Conformers (calculated, gas phase, atoms numbered as in the SMILES, hydrogens last, ±0.1 kcal/mol)

### CC(C)[C@H]1NCC[C@@H](CN)[C@@H]1C(=O)Nc1cncnn1

| conformer | shape | ΔE (kcal/mol) |
| --- | --- | --- |
| 1 | C1-C2-C4-N5 161°; C7-C8-C9-N10 75°; C8-C9-N10-H37 -68°; C8-C11-C12-O13 -76°; C11-C12-N14-C15 -173°; C2 on C4 equatorial; C9 on C8 equatorial; C12 on C11 equatorial | 0.00 |
| 2 | C1-C2-C4-N5 -57°; C7-C8-C9-N10 -62°; C8-C9-N10-H37 -58°; C8-C11-C12-O13 -57°; C11-C12-N14-C15 179°; C2 on C4 equatorial; C9 on C8 equatorial; C12 on C11 equatorial | 1.31 |
| 3 | C1-C2-C4-N5 -62°; C7-C8-C9-N10 -166°; C8-C9-N10-H37 -161°; C8-C11-C12-O13 119°; C11-C12-N14-C15 169°; C2 on C4 equatorial; C9 on C8 equatorial; C12 on C11 equatorial | 1.84 |
| 4 | C1-C2-C4-N5 60°; C7-C8-C9-N10 -177°; C8-C9-N10-H37 72°; C8-C11-C12-O13 -91°; C11-C12-N14-C15 -173°; hydrogen bond N14-H···N10 1.95 Å | 4.14 |
| 5 | C1-C2-C4-N5 55°; C7-C8-C9-N10 -61°; C8-C9-N10-H37 -72°; C8-C11-C12-O13 109°; C11-C12-N14-C15 -177°; C2 on C4 equatorial; C9 on C8 equatorial; C12 on C11 equatorial | 4.66 |

### O=C(/C=C/[C@H](O)[C@H]1CO1)C(F)F

| conformer | shape | ΔE (kcal/mol) |
| --- | --- | --- |
| 1 | O1-C2-C3-C4 3°; C3-C4-C5-O6 3°; C4-C5-O6-H16 -165°; C4-C5-C7-C8 89°; O1-C2-C10-F11 -118°; hydrogen bond O6-H···O9 2.19 Å | 0.00 |
| 2 | O1-C2-C3-C4 -178°; C3-C4-C5-O6 2°; C4-C5-O6-H16 -164°; C4-C5-C7-C8 89°; O1-C2-C10-F11 -122°; hydrogen bond O6-H···O9 2.18 Å | 0.24 |
| 3 | O1-C2-C3-C4 2°; C3-C4-C5-O6 -137°; C4-C5-O6-H16 -160°; C4-C5-C7-C8 85°; O1-C2-C10-F11 119°; hydrogen bond O6-H···O9 2.15 Å | 1.02 |
| 4 | O1-C2-C3-C4 -1°; C3-C4-C5-O6 2°; C4-C5-O6-H16 -163°; C4-C5-C7-C8 88°; O1-C2-C10-F11 -44°; hydrogen bond O6-H···O9 2.17 Å | 1.69 |
| 5 | O1-C2-C3-C4 178°; C3-C4-C5-O6 130°; C4-C5-O6-H16 -170°; C4-C5-C7-C8 89°; O1-C2-C10-F11 -120°; hydrogen bond O6-H···O9 2.20 Å | 2.39 |

### COC(=O)c1nc2c(cc1C=O)C[C@H](OC)CC2

| conformer | shape | ΔE (kcal/mol) |
| --- | --- | --- |
| 1 | C1-O2-C3-O4 2°; O2-C3-C5-N6 31°; C9-C10-C11-O12 11°; C13-C14-O15-C16 173° | 0.00 |
| 2 | C1-O2-C3-O4 2°; O2-C3-C5-N6 32°; C9-C10-C11-O12 11°; C13-C14-O15-C16 74° | 0.11 |
| 3 | C1-O2-C3-O4 -2°; O2-C3-C5-N6 -32°; C9-C10-C11-O12 -11°; C13-C14-O15-C16 69° | 0.47 |
| 4 | C1-O2-C3-O4 0°; O2-C3-C5-N6 -131°; C9-C10-C11-O12 9°; C13-C14-O15-C16 173° | 1.42 |
| 5 | C1-O2-C3-O4 0°; O2-C3-C5-N6 -125°; C9-C10-C11-O12 7°; C13-C14-O15-C16 164° | 1.84 |

### NNc1nccnn1

| conformer | shape | ΔE (kcal/mol) |
| --- | --- | --- |
| 1 | H9-N1-N2-C3 -36°; N1-N2-C3-N4 168° | 0.00 |
| 2 | H9-N1-N2-C3 39°; N1-N2-C3-N4 13° | 0.42 |
| 3 | H9-N1-N2-C3 -105°; N1-N2-C3-N4 168° | 5.40 |

### Nc1cc(C(=O)Nc2ccccn2)ccn1

| conformer | shape | ΔE (kcal/mol) |
| --- | --- | --- |
| 1 | H17-N1-C2-C3 164°; C3-C4-C5-O6 -25°; C4-C5-N7-C8 -179°; C5-N7-C8-C9 -7° | 0.00 |
| 2 | H17-N1-C2-C3 165°; C3-C4-C5-O6 153°; C4-C5-N7-C8 179°; C5-N7-C8-C9 -4° | 0.59 |
| 3 | H17-N1-C2-C3 164°; C3-C4-C5-O6 -43°; C4-C5-N7-C8 -23°; C5-N7-C8-C9 -21° | 5.51 |
| 4 | H17-N1-C2-C3 28°; C3-C4-C5-O6 -130°; C4-C5-N7-C8 20°; C5-N7-C8-C9 24° | 5.68 |
| 5 | H17-N1-C2-C3 -25°; C3-C4-C5-O6 -43°; C4-C5-N7-C8 -22°; C5-N7-C8-C9 -21° | 5.81 |

### O=CC/C=C\CCc1ccccc1

| conformer | shape | ΔE (kcal/mol) |
| --- | --- | --- |
| 1 | O1-C2-C3-C4 -7°; C2-C3-C4-C5 -139°; C4-C5-C6-C7 96°; C5-C6-C7-C8 -71°; C6-C7-C8-C9 -84° | 0.00 |
| 2 | O1-C2-C3-C4 -115°; C2-C3-C4-C5 -111°; C4-C5-C6-C7 109°; C5-C6-C7-C8 -68°; C6-C7-C8-C9 -75° | 0.02 |
| 3 | O1-C2-C3-C4 -3°; C2-C3-C4-C5 -150°; C4-C5-C6-C7 -95°; C5-C6-C7-C8 67°; C6-C7-C8-C9 -96° | 0.62 |
| 4 | O1-C2-C3-C4 -113°; C2-C3-C4-C5 76°; C4-C5-C6-C7 -112°; C5-C6-C7-C8 -61°; C6-C7-C8-C9 -75° | 2.02 |
| 5 | O1-C2-C3-C4 -117°; C2-C3-C4-C5 -104°; C4-C5-C6-C7 -110°; C5-C6-C7-C8 -177°; C6-C7-C8-C9 -89° | 2.29 |